Reaction energies (computed, gas phase, 298.15 K, from a machine-learned potential, ±2 kJ/mol)

reaction	type	ΔH (kJ/mol)	Gibbs energy of reaction (kJ/mol)
C=C(C)C=C=O + methane, C ⇌ propene, C=CC + CC=C=O	exchange of groups with methane	41	32
C=C(C)C=C=O + chlorine, ClCl ⇌ C=C(C=C=O)CCl + hydrogen chloride, Cl	chlorination of a saturated carbon	-111	-109
C=C(C)C=C=O + hydrogen, [H][H] ⇌ CC(C)C=C=O	hydrogenation of the C=C bond	-103	-68
C=C(C)C=C=O + bromine, BrBr ⇌ CC(Br)(C=C=O)CBr	addition of bromine to the C=C bond	-103	-55
CCC=CCN + chlorine, ClCl ⇌ CC(Cl)C=CCN + hydrogen chloride, Cl	chlorination of a saturated carbon	-131	-128
CCC=CCN + hydrogen chloride, Cl ⇌ CCCC(Cl)CN	addition of hydrogen chloride to the C=C bond	-71	-25
CCC=CCN + hydrogen, [H][H] ⇌ CCCCCN	hydrogenation of the C=C bond	-118	-81
CCC=CCN + bromine, BrBr ⇌ CCC(Br)C(Br)CN	addition of bromine to the C=C bond	-130	-78